Conformers, computed (isolated molecules, atoms numbered as in the SMILES, hydrogens last, ±0.004 eV)

CSCN(C=O)CC(F)F

conformer	shape	relative energy (eV)
1	C1-S2-C3-N4 64°; S2-C3-N4-C5 -108°; C3-N4-C5-O6 179°; C3-N4-C7-C8 97°; N4-C7-C8-F9 -179°	0.000
2	C1-S2-C3-N4 63°; S2-C3-N4-C5 -106°; C3-N4-C5-O6 1°; C3-N4-C7-C8 -90°; N4-C7-C8-F9 -60°	0.034
3	C1-S2-C3-N4 166°; S2-C3-N4-C5 103°; C3-N4-C5-O6 179°; C3-N4-C7-C8 -98°; N4-C7-C8-F9 62°	0.099
4	C1-S2-C3-N4 62°; S2-C3-N4-C5 -110°; C3-N4-C5-O6 -178°; C3-N4-C7-C8 -83°; N4-C7-C8-F9 -170°	0.103
5	C1-S2-C3-N4 -62°; S2-C3-N4-C5 -74°; C3-N4-C5-O6 -179°; C3-N4-C7-C8 95°; N4-C7-C8-F9 -62°	0.108

CSCN(C=O)CCC#N

conformer	shape	relative energy (eV)
1	C1-S2-C3-N4 66°; S2-C3-N4-C5 -109°; C3-N4-C5-O6 176°; C3-N4-C7-C8 -102°; N4-C7-C8-C9 179°	0.000
2	C1-S2-C3-N4 -70°; S2-C3-N4-C5 126°; C3-N4-C5-O6 169°; C3-N4-C7-C8 131°; N4-C7-C8-C9 -59°	0.006
3	C1-S2-C3-N4 -64°; S2-C3-N4-C5 110°; C3-N4-C5-O6 -180°; C3-N4-C7-C8 -100°; N4-C7-C8-C9 177°	0.025
4	C1-S2-C3-N4 66°; S2-C3-N4-C5 -107°; C3-N4-C5-O6 -1°; C3-N4-C7-C8 77°; N4-C7-C8-C9 63°	0.027
5	C1-S2-C3-N4 165°; S2-C3-N4-C5 103°; C3-N4-C5-O6 -180°; C3-N4-C7-C8 -104°; N4-C7-C8-C9 60°	0.035

CSCN(C=O)CCO

conformer	shape	relative energy (eV)
1	C1-S2-C3-N4 64°; S2-C3-N4-C5 -110°; C3-N4-C5-O6 175°; C3-N4-C7-C8 -111°; N4-C7-C8-O9 -87°; hydrogen bond O9-H···O6 1.88 Å	0.000
2	C1-S2-C3-N4 -61°; S2-C3-N4-C5 100°; C3-N4-C5-O6 -5°; C3-N4-C7-C8 81°; N4-C7-C8-O9 -76°	0.001
3	C1-S2-C3-N4 66°; S2-C3-N4-C5 -104°; C3-N4-C5-O6 -4°; C3-N4-C7-C8 78°; N4-C7-C8-O9 63°	0.030
4	C1-S2-C3-N4 66°; S2-C3-N4-C5 -109°; C3-N4-C5-O6 1°; C3-N4-C7-C8 83°; N4-C7-C8-O9 67°	0.057
5	C1-S2-C3-N4 66°; S2-C3-N4-C5 -102°; C3-N4-C5-O6 -5°; C3-N4-C7-C8 98°; N4-C7-C8-O9 -57°	0.090

CSCN(C=O)CN(C)C

conformer	shape	relative energy (eV)
1	C1-S2-C3-N4 -67°; S2-C3-N4-C5 106°; C3-N4-C5-O6 -1°; C3-N4-C7-N8 -67°; N4-C7-N8-C9 166°	0.000
2	C1-S2-C3-N4 65°; S2-C3-N4-C5 -107°; C3-N4-C5-O6 180°; C3-N4-C7-N8 69°; N4-C7-N8-C9 72°	0.040
3	C1-S2-C3-N4 98°; S2-C3-N4-C5 119°; C3-N4-C5-O6 0°; C3-N4-C7-N8 -63°; N4-C7-N8-C9 -67°	0.103
4	C1-S2-C3-N4 -65°; S2-C3-N4-C5 104°; C3-N4-C5-O6 2°; C3-N4-C7-N8 -111°; N4-C7-N8-C9 63°	0.105
5	C1-S2-C3-N4 168°; S2-C3-N4-C5 106°; C3-N4-C5-O6 0°; C3-N4-C7-N8 -66°; N4-C7-N8-C9 -70°	0.138

CSCN(C=O)COC(C)=O

conformer	shape	relative energy (eV)
1	C1-S2-C3-N4 70°; S2-C3-N4-C5 -95°; C3-N4-C5-O6 -1°; C3-N4-C7-O8 -77°; N4-C7-O8-C9 95°	0.000
2	C1-S2-C3-N4 -66°; S2-C3-N4-C5 110°; C3-N4-C5-O6 -3°; C3-N4-C7-O8 -75°; N4-C7-O8-C9 -180°	0.014
3	C1-S2-C3-N4 61°; S2-C3-N4-C5 -109°; C3-N4-C5-O6 -2°; C3-N4-C7-O8 -91°; N4-C7-O8-C9 162°	0.054
4	C1-S2-C3-N4 -59°; S2-C3-N4-C5 112°; C3-N4-C5-O6 -176°; C3-N4-C7-O8 93°; N4-C7-O8-C9 -171°	0.099

CSCN(C=O)C[S@](C)=O

conformer	shape	relative energy (eV)
1	C1-S2-C3-N4 66°; S2-C3-N4-C5 -104°; C3-N4-C5-O6 177°; C3-N4-C7-S8 83°; N4-C7-S8-C9 60°	0.000
2	C1-S2-C3-N4 -65°; S2-C3-N4-C5 106°; C3-N4-C5-O6 -177°; C3-N4-C7-S8 -85°; N4-C7-S8-C9 175°	0.058
3	C1-S2-C3-N4 -153°; S2-C3-N4-C5 -102°; C3-N4-C5-O6 178°; C3-N4-C7-S8 82°; N4-C7-S8-C9 59°	0.087
4	C1-S2-C3-N4 113°; S2-C3-N4-C5 115°; C3-N4-C5-O6 -179°; C3-N4-C7-S8 -78°; N4-C7-S8-C9 -179°	0.110
5	C1-S2-C3-N4 -64°; S2-C3-N4-C5 -51°; C3-N4-C5-O6 -176°; C3-N4-C7-S8 -80°; N4-C7-S8-C9 -177°	0.162